Computed bond dissociation enthalpy by substituent (gas phase, 298.15 K, ±0.019 eV):

substituent,molecule,product,bond dissociation enthalpy (eV)
carboxymethyl,CC(N)CCC(=O)O,CC([NH])CCC(=O)O + [H],4.317
2-hydroxyethyl,CC(N)CCCO,CC([NH])CCCO + [H],4.360
trimethylsilyl,CC(N)C[Si](C)(C)C,CC([NH])C[Si](C)(C)C + [H],4.366
vinyl,C=CCC(C)N,C=CCC(C)[NH] + [H],4.376
trifluoromethyl,CC(N)CC(F)(F)F,CC([NH])CC(F)(F)F + [H],4.408